Calculated geometry (gas phase, Å, at the energy minimum):

CC(C)N1CN[C@H]2CN([C@H](B(O)O)C(=O)c3nnon3)CC[C@H]21, C12H21BN6O4:

44
CC(C)N1CN[C@H]2CN([C@H](B(O)O)C(=O)c3nnon3)CC[C@H]21
H 2.383 -0.177 -2.195
N -2.580 -0.844 -2.217
H 3.795 0.855 0.806
H 1.513 0.617 1.714
C -2.829 0.507 -2.063
H -3.359 -1.819 -0.674
H -1.857 -1.335 1.640
H 0.552 1.549 -2.086
C -3.177 0.603 0.454
C 0.476 1.312 -0.040
B -4.028 -0.718 0.801
H 5.603 -0.635 -0.023
H 1.026 2.248 0.146
H -1.178 0.098 2.419
H 2.925 -0.763 2.521
H -1.411 2.196 -0.507
C -1.209 -0.473 1.477
C 1.132 0.198 0.779
O -4.860 -0.639 1.868
N -1.932 -0.991 -3.281
O -3.949 -1.867 0.090
N 2.240 -0.267 -0.081
H 4.395 -1.662 -0.810
N 0.711 0.826 -1.395
H 0.079 -1.549 0.168
H 4.636 -1.013 2.195
C 3.639 -1.066 1.758
C -0.983 1.569 0.280
C 3.568 -0.187 0.517
O -4.442 1.940 -1.118
O -1.732 0.260 -3.833
H 2.775 1.346 -1.352
N -2.324 1.192 -3.040
H -5.352 -1.454 1.996
C 4.617 -0.645 -0.486
H -3.455 1.382 1.179
H 4.657 -0.004 -1.364
C 2.118 0.455 -1.349
C 0.174 -0.954 1.075
C -3.592 1.113 -0.908
H 0.601 -1.593 1.850
H -1.048 2.150 1.215
N -1.748 0.337 0.391
H 3.432 -2.101 1.486

Rotational constants (GHz): 0.436, 0.179, 0.149

CC(C)N1CN[C@H]2CN([C@H](B(O)O)C(=O)c3nnon3)CC[C@@H]21, C12H21BN6O4:

44
CC(C)N1CN[C@H]2CN([C@H](B(O)O)C(=O)c3nnon3)CC[C@@H]21
C 3.088 -0.560 -0.141
H -1.876 -1.312 1.923
O 3.090 -2.522 -1.714
H -2.985 -2.222 -0.510
H 1.213 -1.531 1.358
C -2.821 -1.321 0.081
H 1.301 -0.641 -2.279
N -2.509 -0.223 -0.831
C 0.812 -1.281 0.372
C -1.062 -0.361 -0.937
O 2.528 3.058 2.576
H -0.243 1.636 -0.946
H -1.780 1.763 1.162
H -5.093 0.432 -0.160
C -0.580 -0.693 0.472
H -4.705 0.784 -1.845
H -0.512 0.959 -2.560
H -4.956 2.105 -0.688
H 3.609 0.096 -0.850
H -0.490 0.230 1.052
N 2.611 3.357 1.208
C 3.085 1.315 1.556
N 2.937 2.310 0.606
C 1.230 0.187 -1.560
N 1.659 -0.243 -0.226
H 1.914 0.972 -1.880
H 3.344 -3.439 -1.851
N 2.848 1.758 2.752
H -3.233 0.893 1.670
C -2.832 1.597 0.939
C -3.055 1.097 -0.491
O 4.103 -0.738 2.060
H -2.565 1.795 -1.173
H 0.785 -2.202 -0.227
H -3.352 2.545 1.081
H -3.722 -1.121 0.659
C 3.508 -0.084 1.231
C -0.203 0.722 -1.542
C -4.543 1.106 -0.819
B 3.484 -2.072 -0.492
N -1.646 -1.556 0.971
H 4.357 -2.437 1.178
H -0.902 -1.272 -1.531
O 4.161 -2.888 0.346

Rotational constants (GHz): 0.360, 0.185, 0.144

CC(C)N1COC[C@H]2C[C@H](CCO)[C@](CO)(C(F)(F)F)[C@H]21, C14H24F3NO3:

45
CC(C)N1COC[C@H]2C[C@H](CCO)[C@](CO)(C(F)(F)F)[C@H]21
H 0.420 -1.982 0.248
C 1.286 0.830 -1.130
C 3.135 1.841 -2.535
C -2.194 -1.353 1.047
H 1.059 2.266 -2.735
C 0.673 1.118 1.181
H 1.957 -0.007 -0.921
C -3.250 -0.603 1.859
C 1.680 1.402 -2.489
H -3.254 -3.227 1.085
H 0.336 -1.315 -2.463
H 1.529 0.656 -3.270
H -1.386 1.057 0.565
C 1.387 1.818 0.031
C -2.255 -2.851 1.306
H 2.043 -0.548 1.142
F -2.414 0.471 -1.576
H -3.155 -0.809 2.926
H -0.939 0.221 3.063
O 4.051 0.768 -2.379
H -0.850 -1.545 3.213
H 2.391 0.654 2.394
F -1.177 2.228 -1.626
H 0.314 1.833 1.921
C -0.125 0.189 -0.993
H -2.417 -1.188 -0.004
H -4.242 -0.924 1.547
H -1.062 -1.722 -1.476
H -3.189 0.474 1.710
C -0.061 -1.284 -1.449
H 0.881 2.751 -0.222
H 3.326 2.622 -1.792
F -0.986 0.718 -3.154
C -0.518 0.389 0.521
O 0.908 -0.656 2.852
C 1.592 0.124 1.875
H -2.039 -3.089 2.348
C -1.167 0.902 -1.842
C -0.480 -0.691 2.652
N -0.813 -0.859 1.246
H -1.539 -3.381 0.679
H 2.419 2.062 0.288
H 3.972 0.420 -1.490
O 0.806 -2.045 -0.643
H 3.352 2.264 -3.514

Rotational constants (GHz): 0.441, 0.266, 0.213